Calculated effects of one substituent (isolated molecules, 298.15 K, from a machine-learned potential, ±0.5 kcal/mol)

Bond dissociation enthalpy:

substituent: molecule | product | bond dissociation enthalpy (kcal/mol)
methylsulfinyl: CS(=O)CC(=S)OCN | CS(=O)CC(=S)O[CH]N + [H] | 97.1
cyanomethyl: N#CCCC(=S)OCN | N#CCCC(=S)O[CH]N + [H] | 97.2
methylthio: CSCC(=S)OCN | CSCC(=S)O[CH]N + [H] | 97.7
4-nitrophenyl: NCOC(=S)Cc1ccc([N+](=O)[O-])cc1 | N[CH]OC(=S)Cc1ccc([N+](=O)[O-])cc1 + [H] | 97.9
benzyl: NCOC(=S)CCc1ccccc1 | N[CH]OC(=S)CCc1ccccc1 + [H] | 98.0
trimethylsilyl: C[Si](C)(C)CC(=S)OCN | C[Si](C)(C)CC(=S)O[CH]N + [H] | 98.2
H: CC(=S)OCN | CC(=S)O[CH]N + [H] | 99.2

Deprotonation enthalpy:

substituent: molecule | product | deprotonation enthalpy (kcal/mol)
azidocarbonyl: CC(=O)OCC(C)C(=O)N=[N+]=[N-] | CC(=O)OC[C-](C)C(=O)N=[N+]=[N-] | 348.5
nitro: CC(=O)OCC(C)[N+](=O)[O-] | CC(=O)OC[C-](C)[N+](=O)[O-] | 349.1
peroxycarboxy: CC(=O)OCC(C)C(=O)OO | CC(=O)OC[C-](C)C(=O)OO | 350.3
formyl: CC(=O)OCC(C)C=O | CC(=O)OC[C-](C)C=O | 353.3
carboxy: CC(=O)OCC(C)C(=O)O | CC(=O)OC[C-](C)C(=O)O | 358.5
methoxycarbonyl: COC(=O)C(C)COC(C)=O | COC(=O)[C-](C)COC(C)=O | 361.8

Proton affinity:

substituent: molecule | product | proton affinity (kcal/mol)
fluoro: CC(O)C(=O)OCF | CC(O)C(=[OH+])OCF | 194.7
mercapto: CC(O)C(=O)OCS | CC(O)C(=[OH+])OCS | 200.0
carboxy: CC(O)C(=O)OCC(=O)O | CC(O)C(=[OH+])OCC(=O)O | 200.7
ethynyl: C#CCOC(=O)C(C)O | C#CCOC(=[OH+])C(C)O | 200.9
acetoxy: CC(=O)OCOC(=O)C(C)O | CC(=O)OCOC(=[OH+])C(C)O | 203.0
methylthio: CSCOC(=O)C(C)O | CSCOC(=[OH+])C(C)O | 203.7
hydroxymethyl: CC(O)C(=O)OCCO | CC(O)C(=[OH+])OCCO | 204.3
cyclopropyl: CC(O)C(=O)OCC1CC1 | CC(O)C(=[OH+])OCC1CC1 | 205.5